Electron affinities of radicals (computed, isolated molecules, 298.15 K, from a machine-learned potential, ±0.5 kcal/mol)

| radical | anion | electron affinity (kcal/mol) |
| --- | --- | --- |
| O=[N+]([O-])NC1CC([S])CO1 | O=[N+]([O-])NC1CC([S-])CO1 | 64.0 |